**Bond dissociation enthalpies (computed, gas phase, 298.15 K, some bonds left out, from a machine-learned potential, ±0.5 kcal/mol)**

**COCOC(=O)O**

| bond | radicals formed | bond dissociation enthalpy (kcal/mol) |
| --- | --- | --- |
| C-O | COCO[C]=O + [OH] (hydroxyl radical) | 110.9 |
| O-H | COCOC([O])=O + [H] (hydrogen atom) | 110.1 |
| C-O | COC[O] + O=[C]O | 98.8 |
| C-H | CO[CH]OC(=O)O + [H] (hydrogen atom) | 98.8 |
| C-H | [CH2]OCOC(=O)O + [H] (hydrogen atom) | 98.0 |
| C-O | [CH2]OC + [O]C(=O)O | 90.6 |
| C-O | C[O] (methoxy radical) + [CH2]OC(=O)O | 89.9 |
| C-O | [CH3] (methyl radical) + [O]COC(=O)O | 83.1 |

**CC(CN1CSCCC2SCCC2C1)Oc1cncnn1**

| bond | radicals formed | bond dissociation enthalpy (kcal/mol) |
| --- | --- | --- |
| C-H | CC(CN1CSCCC2SCCC2C1)Oc1cn[c]nn1 + [H] (hydrogen atom) | 112.9 |
| C-H | CC(CN1CSCCC2SCCC2C1)Oc1[c]ncnn1 + [H] (hydrogen atom) | 106.5 |
| C-O | CC([O])CN1CSCCC2SCCC2C1 + [c]1cncnn1 | 105.8 |
| C-H | [CH2]C(CN1CSCCC2SCCC2C1)Oc1cncnn1 + [H] (hydrogen atom) | 104.3 |
| C-H | CC(CN1CSCCC2SC[CH]C2C1)Oc1cncnn1 + [H] (hydrogen atom) | 100.3 |
| C-H | C[C](CN1CSCCC2SCCC2C1)Oc1cncnn1 + [H] (hydrogen atom) | 100.0 |
| C-H | CC(CN1CSC[CH]C2SCCC2C1)Oc1cncnn1 + [H] (hydrogen atom) | 95.4 |
| C-H | CC(CN1CSCCC2SCC[C]2C1)Oc1cncnn1 + [H] (hydrogen atom) | 94.9 |
| C-H | CC([CH]N1CSCCC2SCCC2C1)Oc1cncnn1 + [H] (hydrogen atom) | 94.7 |
| C-H | CC(CN1CSCCC2S[CH]CC2C1)Oc1cncnn1 + [H] (hydrogen atom) | 92.8 |
| C-H | CC(CN1CS[CH]CC2SCCC2C1)Oc1cncnn1 + [H] (hydrogen atom) | 90.6 |
| C-C | [CH3] (methyl radical) + [CH](CN1CSCCC2SCCC2C1)Oc1cncnn1 | 90.6 |
| C-H | CC(CN1[CH]C2CCSC2CCSC1)Oc1cncnn1 + [H] (hydrogen atom) | 90.1 |
| C-H | CC(CN1CSCC[C]2SCCC2C1)Oc1cncnn1 + [H] (hydrogen atom) | 88.8 |
| C-H | CC(CN1[CH]SCCC2SCCC2C1)Oc1cncnn1 + [H] (hydrogen atom) | 88.5 |
| C-C | C[CH]Oc1cncnn1 + [CH2]N1CSCCC2SCCC2C1 | 82.5 |
| C-O | C[CH]CN1CSCCC2SCCC2C1 + [O]c1cncnn1 | 81.6 |
| C-N | [CH2]C(C)Oc1cncnn1 + C1CC2SCCC2C[N]CS1 | 80.4 |

**[N-]=[N+]=NCC(=O)OCF**

| bond | radicals formed | bond dissociation enthalpy (kcal/mol) |
| --- | --- | --- |
| C-F | [CH2]OC(=O)CN=[N+]=[N-] + [F] (fluorine atom) | 115.0 |
| C-H | [N-]=[N+]=NCC(=O)O[CH]F + [H] (hydrogen atom) | 102.1 |
| C-O | [N-]=[N+]=NC[C]=O + [O]CF | 93.9 |
| C-H | [N-]=[N+]=N[CH]C(=O)OCF + [H] (hydrogen atom) | 82.7 |
| C-C | [CH2]N=[N+]=[N-] + O=[C]OCF | 82.5 |
| C-N | [N]=[N+]=[N-] + [CH2]C(=O)OCF | 65.4 |

**O=C(Nc1ccccc1)c1ccc(C(F)F)cc1**

| bond | radicals formed | bond dissociation enthalpy (kcal/mol) |
| --- | --- | --- |
| C-H | O=C(Nc1cc[c]cc1)c1ccc(C(F)F)cc1 + [H] (hydrogen atom) | 113.5 |
| C-H | O=C(Nc1ccccc1)c1c[c]c(C(F)F)cc1 + [H] (hydrogen atom) | 113.4 |
| C-H | O=C(Nc1[c]cccc1)c1ccc(C(F)F)cc1 + [H] (hydrogen atom) | 113.0 |
| C-H | O=C(Nc1c[c]ccc1)c1ccc(C(F)F)cc1 + [H] (hydrogen atom) | 112.7 |
| C-H | O=C(Nc1ccccc1)c1[c]cc(C(F)F)cc1 + [H] (hydrogen atom) | 110.6 |
| C-N | [NH]C(=O)c1ccc(C(F)F)cc1 + [c]1ccccc1 (phenyl radical) | 108.7 |
| C-F | O=C(Nc1ccccc1)c1ccc([CH]F)cc1 + [F] (fluorine atom) | 106.6 |
| C-C | O=C(Nc1ccccc1)c1cc[c]cc1 + F[CH]F | 105.6 |
| C-C | O=[C]Nc1ccccc1 + FC(F)c1cc[c]cc1 | 100.4 |
| N-H | O=C([N]c1ccccc1)c1ccc(C(F)F)cc1 + [H] (hydrogen atom) | 94.8 |
| C-H | O=C(Nc1ccccc1)c1ccc([C](F)F)cc1 + [H] (hydrogen atom) | 92.5 |
| C-N | O=[C]c1ccc(C(F)F)cc1 + [NH]c1ccccc1 | 83.4 |

**CCSSCCCO**

| bond | radicals formed | bond dissociation enthalpy (kcal/mol) |
| --- | --- | --- |
| O-H | CCSSCCC[O] + [H] (hydrogen atom) | 104.7 |
| C-H | [CH2]CSSCCCO + [H] (hydrogen atom) | 99.7 |
| C-H | CCSSC[CH]CO + [H] (hydrogen atom) | 97.5 |
| C-H | CCSSCC[CH]O + [H] (hydrogen atom) | 95.3 |
| C-O | [CH2]CCSSCC + [OH] (hydroxyl radical) | 93.8 |
| C-H | C[CH]SSCCCO + [H] (hydrogen atom) | 93.2 |
| C-H | CCSS[CH]CCO + [H] (hydrogen atom) | 92.5 |
| C-C | [CH2]CSSCC + [CH2]O | 85.8 |
| C-C | [CH2]SSCC + [CH2]CO | 84.3 |
| C-C | [CH3] (methyl radical) + [CH2]SSCCCO | 83.7 |
| S-S | CC[S] + OCCC[S] | 65.3 |
| C-S | CCS[S] + [CH2]CCO | 59.3 |
| C-S | [CH2]C (ethyl radical) + OCCCS[S] | 57.7 |

**CC(=COC(F)(F)F)CCl**

| bond | radicals formed | bond dissociation enthalpy (kcal/mol) |
| --- | --- | --- |
| C-F | CC(=CO[C](F)F)CCl + [F] (fluorine atom) | 127.8 |
| C-H | CC(=[C]OC(F)(F)F)CCl + [H] (hydrogen atom) | 112.9 |
| C-O | [CH]=C(C)CCl + [O]C(F)(F)F | 110.6 |
| C-C | [CH3] (methyl radical) + FC(F)(F)OC=[C]CCl | 104.5 |
| C-C | C[C]=COC(F)(F)F + [CH2]Cl | 100.3 |
| C-H | [CH2]C(=COC(F)(F)F)CCl + [H] (hydrogen atom) | 89.2 |
| C-H | CC([CH]Cl)=COC(F)(F)F + [H] (hydrogen atom) | 85.3 |
| C-O | CC(=C[O])CCl + F[C](F)F | 76.5 |
| C-Cl | [CH2]C(C)=COC(F)(F)F + [Cl] (chlorine atom) | 70.1 |